Enthalpies of isomers (computed, gas phase, 298.15 K)

C8H16OS (±1.9 kJ/mol)

isomer: enthalpy above the lowest of these (kJ/mol)
COC1(S)CCCCCC1: 16
CSCOC1CCCCC1: 0

C5H5BrO4 (±0.8 kJ/mol)

O=C(Br)/C=C\[C@H](O)C(=O)O: 7
O=C(Br)/C=C/[C@H](O)C(=O)O: 0

C11H13NO2 (±1 kJ/mol)

N[C@H](O)/C=C/C(=O)Cc1ccccc1: 2
N[C@H](O)/C=C\C(=O)Cc1ccccc1: 0

C6H7NO (±0.8 kJ/mol)

N/C=C/c1ccco1: 8
N/C=C\c1ccco1: 0

C17H29FN4O2 (±4 kJ/mol)

CC[C@H]1CC[C@@H]([N+](=O)[O-])[C@H](CN)[C@](F)(NC)[C@H]1CCn1cccc1: 480
NC(=O)N(C(=O)N[C@]12CCCC[C@]1(F)CCNC2)C1CCCCC1: 0

C4H4ClF (±1.2 kJ/mol)

C#C[C@H](F)CCl: 12
CC#C[C@H](F)Cl: 0

C9H17NO (±0.9 kJ/mol)

CO[C@]12CCC[C@@H]1CNCC2: 4
CO[C@]12CCC[C@H]1CNCC2: 0

C16H30N4O3S (±1.4 kJ/mol)

NS(=O)(=O)CC(=O)N[C@]12CCCC[C@]1(NC1CCCC1)CCCN2: 23
NS(=O)(=O)CC(=O)N[C@]12CCCC[C@@]1(NC1CCCC1)CCCN2: 0